## Conformers, calculated (isolated molecules, atoms numbered as in the SMILES, hydrogens last, ±0.1 kcal/mol)

### CC(=O)[C@@]1(S)[C@@H](O)C[C@@H](B(O)O)N[C@H]1C(C)(C)C

{"conformer": "1", "shape": "C1-C2-C4-S5 -5°; C2-C4-S5-H22 81°; C4-C6-O7-H24 168°; C8-C9-B10-O11 -37°; C9-B10-O11-H28 -178°; C2 on C4 axial; S5 on C4 equatorial; O7 on C6 equatorial; B10 on C9 equatorial; C15 on C14 equatorial; hydrogen bond O12-H···N13 2.22 Å; hydrogen bond N13-H···O3 2.13 Å", "energy_above_the_lowest_kcal_per_mol": 0.00}
{"conformer": "2", "shape": "C1-C2-C4-S5 -166°; C2-C4-S5-H22 175°; C4-C6-O7-H24 -55°; C8-C9-B10-O11 97°; C9-B10-O11-H28 0°; C2 on C4 axial; S5 on C4 equatorial; O7 on C6 equatorial; B10 on C9 equatorial; C15 on C14 equatorial", "energy_above_the_lowest_kcal_per_mol": 2.76}
{"conformer": "3", "shape": "C1-C2-C4-S5 -3°; C2-C4-S5-H22 80°; C4-C6-O7-H24 175°; C8-C9-B10-O11 147°; C9-B10-O11-H28 -2°; C2 on C4 axial; S5 on C4 equatorial; O7 on C6 equatorial; B10 on C9 equatorial; C15 on C14 equatorial; hydrogen bond O11-H···N13 2.20 Å; hydrogen bond N13-H···O3 2.16 Å", "energy_above_the_lowest_kcal_per_mol": 3.15}
{"conformer": "4", "shape": "C1-C2-C4-S5 7°; C2-C4-S5-H22 -68°; C4-C6-O7-H24 172°; C8-C9-B10-O11 91°; C9-B10-O11-H28 -1°; C2 on C4 axial; S5 on C4 equatorial; O7 on C6 equatorial; B10 on C9 equatorial; C15 on C14 equatorial; hydrogen bond O11-H···N13 2.26 Å", "energy_above_the_lowest_kcal_per_mol": 9.01}

### CC(=O)[C@@]1(S)[C@H](O)C[C@@H](B(O)O)N[C@@H]1C(C)(C)C

{"conformer": "1", "shape": "C1-C2-C4-S5 -11°; C2-C4-S5-H22 -164°; C4-C6-O7-H24 -63°; C8-C9-B10-O11 -29°; C9-B10-O11-H28 -177°; C2 on C4 equatorial; S5 on C4 axial; O7 on C6 equatorial; B10 on C9 axial; C15 on C14 equatorial", "energy_above_the_lowest_kcal_per_mol": 0.00}
{"conformer": "2", "shape": "C1-C2-C4-S5 -174°; C2-C4-S5-H22 -170°; C4-C6-O7-H24 -52°; C8-C9-B10-O11 156°; C9-B10-O11-H28 176°; C2 on C4 equatorial; S5 on C4 axial; O7 on C6 equatorial; B10 on C9 axial; C15 on C14 equatorial", "energy_above_the_lowest_kcal_per_mol": 1.21}
{"conformer": "3", "shape": "C1-C2-C4-S5 -13°; C2-C4-S5-H22 66°; C4-C6-O7-H24 179°; C8-C9-B10-O11 154°; C9-B10-O11-H28 178°; C2 on C4 equatorial; S5 on C4 axial; O7 on C6 equatorial; B10 on C9 axial; C15 on C14 equatorial", "energy_above_the_lowest_kcal_per_mol": 3.24}
{"conformer": "4", "shape": "C1-C2-C4-S5 -13°; C2-C4-S5-H22 71°; C4-C6-O7-H24 173°; C8-C9-B10-O11 94°; C9-B10-O11-H28 0°; hydrogen bond O11-H···N13 2.25 Å", "energy_above_the_lowest_kcal_per_mol": 5.37}
{"conformer": "5", "shape": "C1-C2-C4-S5 -5°; C2-C4-S5-H22 72°; C4-C6-O7-H24 85°; C8-C9-B10-O11 91°; C9-B10-O11-H28 -178°", "energy_above_the_lowest_kcal_per_mol": 6.24}

### CC(=O)[C@@]1(S)[C@H](O)C[C@H](B(O)O)N[C@@H]1C(C)(C)C

{"conformer": "1", "shape": "C1-C2-C4-S5 -174°; C2-C4-S5-H22 -170°; C4-C6-O7-H24 -50°; C8-C9-B10-O11 23°; C9-B10-O11-H28 -4°; C2 on C4 equatorial; S5 on C4 axial; O7 on C6 equatorial; B10 on C9 equatorial; C15 on C14 equatorial", "energy_above_the_lowest_kcal_per_mol": 0.00}
{"conformer": "2", "shape": "C1-C2-C4-S5 -11°; C2-C4-S5-H22 -165°; C4-C6-O7-H24 -61°; C8-C9-B10-O11 81°; C9-B10-O11-H28 4°; C2 on C4 equatorial; S5 on C4 axial; O7 on C6 equatorial; B10 on C9 equatorial; C15 on C14 equatorial; hydrogen bond O12-H···N13 2.28 Å", "energy_above_the_lowest_kcal_per_mol": 0.41}
{"conformer": "3", "shape": "C1-C2-C4-S5 -11°; C2-C4-S5-H22 41°; C4-C6-O7-H24 -74°; C8-C9-B10-O11 -156°; C9-B10-O11-H28 -179°; C2 on C4 equatorial; S5 on C4 axial; O7 on C6 equatorial; B10 on C9 equatorial; C15 on C14 equatorial", "energy_above_the_lowest_kcal_per_mol": 2.60}
{"conformer": "4", "shape": "C1-C2-C4-S5 -5°; C2-C4-S5-H22 71°; C4-C6-O7-H24 91°; C8-C9-B10-O11 -94°; C9-B10-O11-H28 0°; C2 on C4 equatorial; S5 on C4 axial; O7 on C6 equatorial; B10 on C9 equatorial; C15 on C14 equatorial; hydrogen bond O11-H···N13 2.25 Å", "energy_above_the_lowest_kcal_per_mol": 3.18}
{"conformer": "5", "shape": "C1-C2-C4-S5 -7°; C2-C4-S5-H22 78°; C4-C6-O7-H24 89°; C8-C9-B10-O11 -95°; C9-B10-O11-H28 178°; C2 on C4 equatorial; S5 on C4 axial; O7 on C6 equatorial; B10 on C9 equatorial; C15 on C14 equatorial", "energy_above_the_lowest_kcal_per_mol": 3.84}

### CC(=O)[C@@]1(S)C[C@@]2(/C=N/O)NC[C@@H]3C[C@@H](Cl)CC[C@@]32O[C@H]1Br

{"conformer": "1", "shape": "C1-C2-C4-S5 61°; C2-C4-S5-H26 84°; C6-C7-C8-N9 30°; C8-N9-O10-H30 -179°; C2 on C4 equatorial; S5 on C4 axial; C8 on C7 axial; N11 on C7 equatorial; C18 on C19 equatorial; C13 on C19 axial; Br22 on C21 axial; C12 on C13 axial; Cl16 on C15 equatorial; O20 on C19 axial; C7 on C19 equatorial", "energy_above_the_lowest_kcal_per_mol": 0.00}
{"conformer": "2", "shape": "C1-C2-C4-S5 63°; C2-C4-S5-H26 76°; C6-C7-C8-N9 52°; C8-N9-O10-H30 -178°; C2 on C4 equatorial; S5 on C4 axial; C8 on C7 axial; N11 on C7 equatorial; C18 on C19 equatorial; C13 on C19 axial; Br22 on C21 axial; C12 on C13 axial; Cl16 on C15 equatorial; O20 on C19 axial; C7 on C19 equatorial", "energy_above_the_lowest_kcal_per_mol": 0.09}
{"conformer": "3", "shape": "C1-C2-C4-S5 55°; C2-C4-S5-H26 171°; C6-C7-C8-N9 24°; C8-N9-O10-H30 179°; C2 on C4 equatorial; S5 on C4 axial; C8 on C7 axial; N11 on C7 equatorial; C18 on C19 equatorial; C13 on C19 axial; Br22 on C21 axial; C12 on C13 axial; Cl16 on C15 equatorial; O20 on C19 axial; C7 on C19 equatorial", "energy_above_the_lowest_kcal_per_mol": 1.50}
{"conformer": "4", "shape": "C1-C2-C4-S5 21°; C2-C4-S5-H26 163°; C6-C7-C8-N9 3°; C8-N9-O10-H30 -178°", "energy_above_the_lowest_kcal_per_mol": 2.41}
{"conformer": "5", "shape": "C1-C2-C4-S5 76°; C2-C4-S5-H26 50°; C6-C7-C8-N9 117°; C8-N9-O10-H30 179°", "energy_above_the_lowest_kcal_per_mol": 4.01}